## Conformers (computed, isolated molecules, atoms numbered as in the SMILES, hydrogens last, from a machine-learned potential, ±0.4 kJ/mol)

### C#C[C@@H]1C[C@@H](C(C)C)CCC[C@@H]1COc1ccc2c(c1)CNCN2

conformer: shape | ΔE (kJ/mol)
- 1: C4-C5-C6-C7 -60°; C11-C12-C13-O14 170°; C12-C13-O14-C15 -72°; C13-O14-C15-C16 -12° | 0.00
- 2: C4-C5-C6-C7 -168°; C11-C12-C13-O14 65°; C12-C13-O14-C15 179°; C13-O14-C15-C16 -179° | 0.89
- 3: C4-C5-C6-C7 -165°; C11-C12-C13-O14 167°; C12-C13-O14-C15 177°; C13-O14-C15-C16 1° | 1.59
- 4: C4-C5-C6-C7 -60°; C11-C12-C13-O14 168°; C12-C13-O14-C15 112°; C13-O14-C15-C16 165° | 3.10
- 5: C4-C5-C6-C7 74°; C11-C12-C13-O14 56°; C12-C13-O14-C15 -174°; C13-O14-C15-C16 -4° | 3.11

### C#C[C@@H]1C[C@H](C(C)C)CCC[C@H]1COc1ccc2c(c1)CNCN2

- 1: C4-C5-C6-C7 -52°; C11-C12-C13-O14 -63°; C12-C13-O14-C15 -178°; C13-O14-C15-C16 179° | 0.00
- 2: C4-C5-C6-C7 -63°; C11-C12-C13-O14 60°; C12-C13-O14-C15 -178°; C13-O14-C15-C16 -4° | 0.62
- 3: C4-C5-C6-C7 172°; C11-C12-C13-O14 -64°; C12-C13-O14-C15 -179°; C13-O14-C15-C16 0° | 1.31
- 4: C4-C5-C6-C7 -52°; C11-C12-C13-O14 52°; C12-C13-O14-C15 89°; C13-O14-C15-C16 -159° | 4.26
- 5: C4-C5-C6-C7 168°; C11-C12-C13-O14 68°; C12-C13-O14-C15 178°; C13-O14-C15-C16 -177° | 4.61

### C#C[C@@H]1C[C@H]([C@@H](C)[C@H]2C[C@@H]3SCO[C@H](CCO)[C@@H]3CS2)CN1CC

- 1: C4-C5-C6-C7 -50°; C5-C6-C8-C9 -56°; O13-C14-C15-C16 63°; C14-C15-C16-O17 -74°; C15-C16-O17-H45 44°; C6 on C8 equatorial; S11 on C10 axial; C14 on C18 equatorial; C9 on C10 equatorial; C15 on C14 equatorial; C19 on C18 axial; hydrogen bond O17-H···O13 2.01 Å | 0.00
- 2: C4-C5-C6-C7 -52°; C5-C6-C8-C9 -60°; O13-C14-C15-C16 -177°; C14-C15-C16-O17 -55°; C15-C16-O17-H45 -179°; C6 on C8 equatorial; S11 on C10 axial; C14 on C18 equatorial; C9 on C10 equatorial; C15 on C14 equatorial; C19 on C18 axial | 5.36
- 3: C4-C5-C6-C7 -179°; C5-C6-C8-C9 -43°; O13-C14-C15-C16 67°; C14-C15-C16-O17 65°; C15-C16-O17-H45 -175°; C6 on C8 equatorial; S11 on C10 axial; C14 on C18 equatorial; C9 on C10 equatorial; C15 on C14 equatorial; C19 on C18 axial | 12.92
- 4: C4-C5-C6-C7 165°; C5-C6-C8-C9 145°; O13-C14-C15-C16 -22°; C14-C15-C16-O17 -74°; C15-C16-O17-H45 164°; C6 on C8 equatorial; S11 on C10 axial; C14 on C18 equatorial; C9 on C10 equatorial; C15 on C14 equatorial; C19 on C18 axial | 13.43
- 5: C4-C5-C6-C7 -174°; C5-C6-C8-C9 172°; O13-C14-C15-C16 171°; C14-C15-C16-O17 73°; C15-C16-O17-H45 72°; C6 on C8 equatorial; S11 on C10 axial; C14 on C18 equatorial; C9 on C10 equatorial; C15 on C14 equatorial; C19 on C18 axial | 13.95